Proton affinities (computed, gas phase, 298.15 K, ±2 kJ/mol):

CSCC(=O)O:

{"ion_formed": "C[SH+]CC(=O)O", "atom": "S", "proton_affinity_kj_per_mol": 826}
{"ion_formed": "CSCC(O)=[OH+]", "atom": "O", "proton_affinity_kj_per_mol": 807}

COC(=O)c1ccc2ccc(OC)nc2c1:

{"ion_formed": "COC(=O)c1ccc2ccc(OC)[nH+]c2c1", "atom": "N", "proton_affinity_kj_per_mol": 944}
{"ion_formed": "COC(=[OH+])c1ccc2ccc(OC)nc2c1", "atom": "O", "proton_affinity_kj_per_mol": 863}
{"ion_formed": "COC(=O)c1ccc2ccc([OH+]C)nc2c1", "atom": "O", "proton_affinity_kj_per_mol": 779}